Proton affinities, calculated (gas phase, 298.15 K, from a machine-learned potential, ±2 kJ/mol):

**CC(=O)OC1CCC(=O)C(C(F)(F)F)C1**

ion formed: atom, proton affinity (kJ/mol)
- CC(=[OH+])OC1CCC(=O)C(C(F)(F)F)C1: O, 814
- CC(=O)[OH+]C1CCC(=O)C(C(F)(F)F)C1: O, 733

**CC(=O)OC1CCC(=O)C(C(N)=O)C1**

- CC(=O)OC1CCC(=O)C(C(N)=[OH+])C1: O, 910
- CC(=[OH+])OC1CCC(=O)C(C(N)=O)C1: O, 869

**CC(=O)OC1CCC(=O)C(C)C1**

- CC(=O)OC1CCC(=[OH+])C(C)C1: O, 839
- CC(=[OH+])OC1CCC(=O)C(C)C1: O, 825
- CC(=O)[OH+]C1CCC(=O)C(C)C1: O, 750

**CC(=O)OC1CCC(=O)C(C=O)C1**

- CC(=O)OC1CCC(=[OH+])C(C=O)C1: O, 868
- CC(=[OH+])OC1CCC(=O)C(C=O)C1: O, 855
- CC(=O)[OH+]C1CCC(=O)C(C=O)C1: O, 795

**CC(=O)OC1CCC(=O)C(CO)C1**

- CC(=O)OC1CCC(=[OH+])C(CO)C1: O, 887
- CC(=[OH+])OC1CCC(=O)C(CO)C1: O, 836
- CC(=O)[OH+]C1CCC(=O)C(CO)C1: O, 746

**CC(=O)OC1CCC(=O)C(Cc2ccccc2)C1**

- CC(=O)OC1CCC(=[OH+])C(Cc2ccccc2)C1: O, 873
- CC(=[OH+])OC1CCC(=O)C(Cc2ccccc2)C1: O, 833

**CC(=O)OC1CCC(=O)C(N(C)C)C1**

- CC(=O)OC1CCC(=O)C([NH+](C)C)C1: N, 979
- CC(=[OH+])OC1CCC(=O)C(N(C)C)C1: O, 830
- CC(=O)[OH+]C1CCC(=O)C(N(C)C)C1: O, 754

**CC(=O)OC1CCC(=O)C(N)C1**

- CC(=O)OC1CCC(=O)C([NH3+])C1: N, 925
- CC(=[OH+])OC1CCC(=O)C(N)C1: O, 823

**CC(=O)OC1CCC(=O)C(S(C)(=O)=O)C1**

- CC(=O)OC1CCC(=O)C(S(C)(=O)=[OH+])C1: O, 855
- CC(=O)OC1CCC(=[OH+])C(S(C)(=O)=O)C1: O, 839
- CC(=[OH+])OC1CCC(=O)C(S(C)(=O)=O)C1: O, 829

**CC(=O)OC1CCC(=O)C(S)C1**

- CC(=O)OC1CCC(=[OH+])C(S)C1: O, 851
- CC(=[OH+])OC1CCC(=O)C(S)C1: O, 829
- CC(=O)OC1CCC(=O)C([SH2+])C1: S, 806
- CC(=O)[OH+]C1CCC(=O)C(S)C1: O, 789

**CC(=O)OC1CCC(=O)C(c2ccccc2)C1**

- CC(=O)OC1CCC(=[OH+])C(c2ccccc2)C1: O, 864
- CC(=[OH+])OC1CCC(=O)C(c2ccccc2)C1: O, 824
- CC(=O)[OH+]C1CCC(=O)C(c2ccccc2)C1: O, 752

**CC(C)(C)C1CC(C#N)CCC1=O**

- CC(C)(C)C1CC(C#N)CCC1=[OH+]: O, 825
- CC(C)(C)C1CC(C#[NH+])CCC1=O: N, 797